Computed bond dissociation enthalpy by substituent (isolated molecules, 298.15 K, ±2 kJ/mol)

substituent: molecule, product, bond dissociation enthalpy (kJ/mol)
isopropenyl: C=C(C)CNC(=O)CBr, C=C(C)CNC(=O)[CH]Br + [H], 395.1
cyano: N#CCNC(=O)CBr, N#CCNC(=O)[CH]Br + [H], 394.0
methylthio: CSCNC(=O)CBr, CSCNC(=O)[CH]Br + [H], 393.9
vinyl: C=CCNC(=O)CBr, C=CCNC(=O)[CH]Br + [H], 395.3
aminomethyl: NCCNC(=O)CBr, NCCNC(=O)[CH]Br + [H], 394.8
silyl: O=C(CBr)NC[SiH3], O=C([CH]Br)NC[SiH3] + [H], 395.5
bromo: O=C(CBr)NCBr, O=C([CH]Br)NCBr + [H], 392.4
acetoxy: CC(=O)OCNC(=O)CBr, CC(=O)OCNC(=O)[CH]Br + [H], 392.5
trifluoromethyl: O=C(CBr)NCC(F)(F)F, O=C([CH]Br)NCC(F)(F)F + [H], 394.3
H: CNC(=O)CBr, CNC(=O)[CH]Br + [H], 395.6
carbamoyl: NC(=O)CNC(=O)CBr, NC(=O)CNC(=O)[CH]Br + [H], 393.8
methylsulfonyl: CS(=O)(=O)CNC(=O)CBr, CS(=O)(=O)CNC(=O)[CH]Br + [H], 392.0
hydroxy: O=C(CBr)NCO, O=C([CH]Br)NCO + [H], 393.3
ethyl: CCCNC(=O)CBr, CCCNC(=O)[CH]Br + [H], 395.5
carboxy: O=C(O)CNC(=O)CBr, O=C(O)CNC(=O)[CH]Br + [H], 393.9
methoxy: COCNC(=O)CBr, COCNC(=O)[CH]Br + [H], 393.7
methoxycarbonyl: COC(=O)CNC(=O)CBr, COC(=O)CNC(=O)[CH]Br + [H], 393.9
phenyl: O=C(CBr)NCc1ccccc1, O=C([CH]Br)NCc1ccccc1 + [H], 395.0
formyl: O=CCNC(=O)CBr, O=CCNC(=O)[CH]Br + [H], 393.4
isopropyl: CC(C)CNC(=O)CBr, CC(C)CNC(=O)[CH]Br + [H], 395.4
acetyl: CC(=O)CNC(=O)CBr, CC(=O)CNC(=O)[CH]Br + [H], 393.6
nitro: O=C(CBr)NC[N+](=O)[O-], O=C([CH]Br)NC[N+](=O)[O-] + [H], 392.1
trimethylsilyl: C[Si](C)(C)CNC(=O)CBr, C[Si](C)(C)CNC(=O)[CH]Br + [H], 395.8
chloro: O=C(CBr)NCCl, O=C([CH]Br)NCCl + [H], 392.4
acetamido: CC(=O)NCNC(=O)CBr, CC(=O)NCNC(=O)[CH]Br + [H], 392.4
mercapto: O=C(CBr)NCS, O=C([CH]Br)NCS + [H], 393.5
fluoro: O=C(CBr)NCF, O=C([CH]Br)NCF + [H], 392.6
dimethylamino: CN(C)CNC(=O)CBr, CN(C)CNC(=O)[CH]Br + [H], 394.9
cyclopropyl: O=C(CBr)NCC1CC1, O=C([CH]Br)NCC1CC1 + [H], 395.4
tert-butyl: CC(C)(C)CNC(=O)CBr, CC(C)(C)CNC(=O)[CH]Br + [H], 395.5
ethynyl: C#CCNC(=O)CBr, C#CCNC(=O)[CH]Br + [H], 394.7
hydroxymethyl: O=C(CBr)NCCO, O=C([CH]Br)NCCO + [H], 394.8
methyl: CCNC(=O)CBr, CCNC(=O)[CH]Br + [H], 395.4
amino: NCNC(=O)CBr, NCNC(=O)[CH]Br + [H], 394.4
benzyl: O=C(CBr)NCCc1ccccc1, O=C([CH]Br)NCCc1ccccc1 + [H], 394.4